Reaction enthalpies from bond strengths, computed (gas phase, 298.15 K, bond dissociation enthalpies in kJ/mol, machine-learned potential, ±3 kJ/mol)

CC(=O)Nc1cccc(N(C)C)c1 + F -> CN(C)c1cccc(NC(=O)CF)c1 + [H][H]: ΔH 91.2 kJ/mol
  broken: C-H in CC(=O)Nc1cccc(N(C)C)c1 409.2, F-H in F 570.3
  formed: C-F in CN(C)c1cccc(NC(=O)CF)c1 452.9, H-H in [H][H] 435.4

CC(=O)Oc1cccc(S(=O)(=O)NC[N+](=O)[O-])c1 + [H][H] -> CC(=O)O + O=[N+]([O-])CNS(=O)(=O)c1ccccc1: ΔH -77.1 kJ/mol
  broken: O-C in CC(=O)Oc1cccc(S(=O)(=O)NC[N+](=O)[O-])c1 419.9, H-H in [H][H] 435.4
  formed: O-H in CC(=O)O 457.3, C-H in O=[N+]([O-])CNS(=O)(=O)c1ccccc1 475.1